Calculated positions (Å) and forces (kcal/mol/Å, ±0.2), one bond to hydrogen stretched or pressed. Atoms in the order of the SMILES, hydrogens last

| molecule | bond | relaxed length (Å) | length (Å) | force on H, away from its neighbour (kcal/mol/Å) | energy above the relaxed shape (kcal/mol) |
| --- | --- | --- | --- | --- | --- |
| C=CCC=S | C1–H6 | 1.081 | 0.994 | 89.6 | 3.5 |

C=CCC=S

atom x y z Fx Fy Fz
C1 -0.563 0.530 1.678 18.5 -70.2 -46.7
C2 -0.539 0.576 0.348 0.5 -1.7 -0.7
C3 -0.214 -0.599 -0.533 -0.4 -0.4 0.6
C4 1.092 -0.362 -1.229 0.5 0.2 -0.4
S5 1.276 -0.075 -2.807 0.0 -0.2 0.0
H6 -0.774 1.338 2.218 -19.1 72.8 48.7
H7 -0.360 -0.389 2.211 0.2 -1.1 -1.1
H8 -0.741 1.510 -0.165 0.0 0.0 0.2
H9 -0.130 -1.496 0.086 -0.1 0.4 -0.4
H10 -0.994 -0.751 -1.278 0.0 0.0 -0.3
H11 1.964 -0.355 -0.575 -0.2 0.1 -0.1